Reaction thermochemistry (calculated, isolated molecules, 298.15 K, ±0.6 kcal/mol):

reaction	type	reaction enthalpy (kcal/mol)	ΔG (kcal/mol)	log10 K
ClC1CCCCC1 (chlorocyclohexane) + ClCl (chlorine) = ClC1(Cl)CCCCC1 + Cl (hydrogen chloride)	chlorination of a saturated carbon	-29.2	-28.3	20.7
CC(C)(C)CC(=O)C=CCCl + Br (hydrogen bromide) = CC(C)(C)CC(=O)CC(Br)CCl	addition of hydrogen bromide to the C=C bond	-17.1	-5.9	4.3
Nc1cccc(CCO)c1 + O[N+](=O)[O-] (nitric acid) = Nc1ccc([N+](=O)[O-])c(CCO)c1 + O (water)	nitration of the aromatic ring with nitric acid	-29.6	-27.9	20.4
COC(=O)CC(=O)C=CS + O (water) = COC(=O)CC(=O)CC(O)S	addition of water to the C=C bond	-6.9	4.2	-3.1
N#Cc1cc(F)c(O)o1 + C (methane) = C#N (hydrogen cyanide) + Cc1cc(F)c(O)o1	exchange of groups with methane	3.7	2.9	-2.1
CC(=O)OC(O)=CC(=O)CCCO + O (water) = CC(=O)OC(O)(O)CC(=O)CCCO	addition of water to the C=C bond	-12.9	-1.5	1.1
FCN1C=CC=CC1 + Cl (hydrogen chloride) = FCN1C=CC(Cl)CC1	addition of hydrogen chloride to the C=C bond	-16.6	-4.8	3.5
COC(=O)n1cccc1 + ClCl (chlorine) = O=C(OCCl)n1cccc1 + Cl (hydrogen chloride)	chlorination of a saturated carbon	-27.7	-27.0	19.8
CS(=O)(=O)c1ccc(C2CC2)o1 + O[N+](=O)[O-] (nitric acid) = CS(=O)(=O)c1cc([N+](=O)[O-])c(C2CC2)o1 + O (water)	nitration of the aromatic ring with nitric acid	-26.4	-25.0	18.3
C=CCC=COCC(=C)S(C)(=O)=O + ClCl (chlorine) = C=CCC=COC(Cl)C(=C)S(C)(=O)=O + Cl (hydrogen chloride)	chlorination of a saturated carbon	-29.4	-28.5	20.9
Sc1cc(Br)ccn1 + ClCl (chlorine) = Sc1nccc(Br)c1Cl + Cl (hydrogen chloride)	chlorination of the aromatic ring	-26.6	-25.8	18.9